# Reaction energies (computed, isolated molecules, 298.15 K, machine-learned potential, ±0.03 eV)

reaction: type | reaction enthalpy (eV) | ΔG (eV)
- Nc1ccnc(N)c1 + chlorine, ClCl = Nc1cc(N)c(Cl)cn1 + hydrogen chloride, Cl: chlorination of the aromatic ring | -1.277 | -1.254
- Nc1ccnc([N+](=O)[O-])c1 + nitric acid, O[N+](=O)[O-] = Nc1ccnc([N+](=O)[O-])c1[N+](=O)[O-] + water, O: nitration of the aromatic ring with nitric acid | -0.931 | -0.859